Bonds broken and formed (calculated, isolated molecules, 298.15 K, bond dissociation enthalpies in kcal/mol, ±0.5 kcal/mol):

C=CC(SC#N)C(C)=O + ammonia (N) → C=CN + CC(=O)CSC#N: ΔH 6.0 kcal/mol
  broken: C-C in C=CC(SC#N)C(C)=O 88.3, N-H in ammonia (N) 107.2
  formed: C-N in C=CN 102.1, C-H in CC(=O)CSC#N 87.4

C=CC(SC#N)C(F)F + hydrogen sulfide (S) → FC(F)S + C=CCSC#N: ΔH 6.1 kcal/mol
  broken: C-C in C=CC(SC#N)C(F)F 75.8, S-H in hydrogen sulfide (S) 90.9
  formed: C-S in FC(F)S 75.6, C-H in C=CCSC#N 85.0

C=CC(SC#N)C1CO1 + hydrogen ([H][H]) → ethylene oxide (C1CO1) + C=CCSC#N: ΔH -4.7 kcal/mol
  broken: C-C in C=CC(SC#N)C1CO1 80.1, H-H in hydrogen ([H][H]) 104.1
  formed: C-H in ethylene oxide (C1CO1) 103.9, C-H in C=CCSC#N 85.0